# Conformers (calculated, isolated molecules, atoms numbered as in the SMILES, hydrogens last, ±0.4 kJ/mol)

## FC(F)(F)[C@@]1(F)NCSC[C@@H]2CCN[C@@H]21

conformer  shape             ΔE (kJ/mol)
1          F1-C2-C5-F6 49°   0.0
2          F1-C2-C5-F6 41°   2.8
3          F1-C2-C5-F6 -76°  6.6

## FC(F)(F)[C@@]1(F)NCSC[C@@H]2CCN[C@H]21

conformer  shape             ΔE (kJ/mol)
1          F1-C2-C5-F6 -76°  0.0
2          F1-C2-C5-F6 166°  9.5
3          F1-C2-C5-F6 -55°  23.8

## FC(F)(F)[C@@]1(F)NCSC[C@H]2CCN[C@H]21

conformer  shape              ΔE (kJ/mol)
1          F1-C2-C5-F6 50°    0.0
2          F1-C2-C5-F6 40°    4.6
3          F1-C2-C5-F6 53°    9.0
4          F1-C2-C5-F6 71°    11.6
5          F1-C2-C5-F6 -170°  23.2

## C=CC/C(O)=C/C(=O)CBr

conformer  shape                                                                                                                      ΔE (kJ/mol)
1          C1-C2-C3-C4 117°; C2-C3-C4-O5 167°; C3-C4-O5-H16 179°; C4-C6-C7-O8 0°; C6-C7-C9-Br10 -66°; hydrogen bond O5-H···O8 1.67 Å  0.0
2          C1-C2-C3-C4 123°; C2-C3-C4-O5 63°; C3-C4-O5-H16 -179°; C4-C6-C7-O8 0°; C6-C7-C9-Br10 -63°; hydrogen bond O5-H···O8 1.67 Å  0.5
3          C1-C2-C3-C4 124°; C2-C3-C4-O5 63°; C3-C4-O5-H16 -180°; C4-C6-C7-O8 0°; C6-C7-C9-Br10 62°; hydrogen bond O5-H···O8 1.67 Å   0.8
4          C1-C2-C3-C4 -114°; C2-C3-C4-O5 74°; C3-C4-O5-H16 -179°; C4-C6-C7-O8 0°; C6-C7-C9-Br10 64°; hydrogen bond O5-H···O8 1.67 Å  2.8

## C=CC/C(O)=C\C(=O)CBr

conformer  shape                                                                                      ΔE (kJ/mol)
1          C1-C2-C3-C4 108°; C2-C3-C4-O5 -45°; C3-C4-O5-H16 10°; C4-C6-C7-O8 1°; C6-C7-C9-Br10 -64°   0.0
2          C1-C2-C3-C4 -112°; C2-C3-C4-O5 95°; C3-C4-O5-H16 -178°; C4-C6-C7-O8 7°; C6-C7-C9-Br10 59°  2.2
3          C1-C2-C3-C4 117°; C2-C3-C4-O5 83°; C3-C4-O5-H16 -178°; C4-C6-C7-O8 5°; C6-C7-C9-Br10 59°   2.8
4          C1-C2-C3-C4 11°; C2-C3-C4-O5 64°; C3-C4-O5-H16 -10°; C4-C6-C7-O8 4°; C6-C7-C9-Br10 63°     5.5

## c1nc2c(s1)[C@@H]1CCCC[C@@H]1OC2

conformer  shape                                  ΔE (kJ/mol)
1          C4 on C6 equatorial; O12 on C11 axial  0.0
2          C4 on C6 axial; O12 on C11 equatorial  7.2
3          differs in other angles                19.9
4          differs in other angles                22.1